Computed bond dissociation enthalpies of O=[N+]([O-])c1ccnc(Cl)n1 (isolated molecules, 298.15 K, from a machine-learned potential, ±2 kJ/mol)

bond: radicals formed, bond dissociation enthalpy (kJ/mol)
C-Cl: O=[N+]([O-])c1ccn[c]n1 + chlorine atom ([Cl]), 391.2
C-H: O=[N+]([O-])c1[c]cnc(Cl)n1 + hydrogen atom ([H]), 492.9
C-H: O=[N+]([O-])c1c[c]nc(Cl)n1 + hydrogen atom ([H]), 456.1
C-N: O=[N+][O-] + Clc1n[c]ccn1, 262.8